Tautomeric equilibria, calculated (gas phase, 298.15 K, from a machine-learned potential, ±0.6 kcal/mol)

| tautomer A | tautomer B | ΔH (A to B) (kcal/mol) | ΔG (A to B) (kcal/mol) |
| --- | --- | --- | --- |
| C=C(O)OC(=O)Cc1ccc([N+](=O)[O-])cc1 | CC(=O)OC(=O)Cc1ccc([N+](=O)[O-])cc1 | -18.9 | -19.8 |
| C=C(O)OC(O)=Cc1ccc([N+](=O)[O-])cc1 | CC(=O)OC(=O)Cc1ccc([N+](=O)[O-])cc1 | -38.9 | -39.6 |
| CC(=O)OC(O)=Cc1ccc([N+](=O)[O-])cc1 | CC(=O)OC(=O)Cc1ccc([N+](=O)[O-])cc1 | -12.4 | -12.6 |
| C=C(O)OC(O)=Cc1ccccc1 | CC(=O)OC(=O)Cc1ccccc1 | -40.5 | -41.1 |
| C=C(O)OC(=O)Cc1ccccc1 | CC(=O)OC(=O)Cc1ccccc1 | -19.0 | -19.8 |
| CC(=O)OC(O)=Cc1ccccc1 | CC(=O)OC(=O)Cc1ccccc1 | -14.2 | -14.3 |
| C=C(O)OC(=O)Cc1ccco1 | CC(=O)OC(=O)Cc1ccco1 | -19.6 | -20.2 |
| CC(=O)OC(O)=Cc1ccco1 | CC(=O)OC(=O)Cc1ccco1 | -12.7 | -12.8 |
| C=C(O)OC(O)=Cc1ccco1 | CC(=O)OC(=O)Cc1ccco1 | -38.3 | -39.1 |
| CC(C)C=C(O)OC(=O)CC(C)C | CC(C)CC(=O)OC(=O)CC(C)C | -16.9 | -17.0 |
| CC(C)C=C(O)OC(O)=CC(C)C | CC(C)CC(=O)OC(=O)CC(C)C | -42.7 | -42.6 |
| CC(C)C=C(O)OC(O)=C[SiH3] | CC(C)CC(=O)OC(=O)C[SiH3] | -39.8 | -39.3 |
| CC(C)CC(=O)OC(O)=C[SiH3] | CC(C)CC(=O)OC(=O)C[SiH3] | -15.3 | -15.2 |
| CC(C)C=C(O)OC(=O)C[SiH3] | CC(C)CC(=O)OC(=O)C[SiH3] | -16.8 | -16.7 |
| CC(C)C=C(O)OC(O)=Cc1ccc(N)cc1 | CC(C)CC(=O)OC(=O)Cc1ccc(N)cc1 | -40.3 | -40.1 |
| CC(C)CC(=O)OC(O)=Cc1ccc(N)cc1 | CC(C)CC(=O)OC(=O)Cc1ccc(N)cc1 | -14.5 | -14.7 |
| CC(C)C=C(O)OC(=O)Cc1ccc(N)cc1 | CC(C)CC(=O)OC(=O)Cc1ccc(N)cc1 | -16.8 | -17.2 |